# Effects of one substituent (calculated, isolated molecules, 298.15 K, ±2 kJ/mol)

## Bond dissociation enthalpy

substituent: molecule, product, bond dissociation enthalpy (kJ/mol)
4-nitrophenyl: CSCC(=O)CC(O)c1ccc([N+](=O)[O-])cc1, CSCC(=O)C[C](O)c1ccc([N+](=O)[O-])cc1 + [H], 337.6
cyano: CSCC(=O)CC(O)C#N, CSCC(=O)C[C](O)C#N + [H], 358.0
silyl: CSCC(=O)CC(O)[SiH3], CSCC(=O)C[C](O)[SiH3] + [H], 363.7
nitro: CSCC(=O)CC(O)[N+](=O)[O-], CSCC(=O)C[C](O)[N+](=O)[O-] + [H], 364.2
ethyl: CCC(O)CC(=O)CSC, CC[C](O)CC(=O)CSC + [H], 393.2
H: CSCC(=O)CCO, CSCC(=O)C[CH]O + [H], 396.7

methyl: Cc1ccc(CN)nn1, Cc1c[c]c(CN)nn1 + [H], 463.7
cyclopropyl: NCc1ccc(C2CC2)nn1, NCc1[c]cc(C2CC2)nn1 + [H], 464.9
ethynyl: C#Cc1ccc(CN)nn1, C#Cc1c[c]c(CN)nn1 + [H], 466.0
acetyl: CC(=O)c1ccc(CN)nn1, CC(=O)c1c[c]c(CN)nn1 + [H], 466.7
mercapto: NCc1ccc(S)nn1, NCc1[c]cc(S)nn1 + [H], 466.8
fluoro: NCc1ccc(F)nn1, NCc1[c]cc(F)nn1 + [H], 469.3
carboxy: NCc1ccc(C(=O)O)nn1, NCc1[c]cc(C(=O)O)nn1 + [H], 471.8
nitro: NCc1ccc([N+](=O)[O-])nn1, NCc1[c]cc([N+](=O)[O-])nn1 + [H], 472.2

## Proton affinity

substituent: molecule, product, proton affinity (kJ/mol)
difluoromethyl: CC(CCc1ccccc1)OC(=O)CC(F)F, CC(CCc1ccccc1)[OH+]C(=O)CC(F)F, 797.7
bromo: CC(CCc1ccccc1)OC(=O)CBr, CC(CCc1ccccc1)[OH+]C(=O)CBr, 799.1
dimethylphosphino: CC(CCc1ccccc1)OC(=O)CP(C)C, CC(CCc1ccccc1)[OH+]C(=O)CP(C)C, 814.8
methoxy: COCC(=O)OC(C)CCc1ccccc1, COCC(=O)[OH+]C(C)CCc1ccccc1, 815.3
H: CC(=O)OC(C)CCc1ccccc1, CC(=O)[OH+]C(C)CCc1ccccc1, 819.0
ethyl: CCCC(=O)OC(C)CCc1ccccc1, CCCC(=O)[OH+]C(C)CCc1ccccc1, 824.4
2-hydroxyethyl: CC(CCc1ccccc1)OC(=O)CCCO, CC(CCc1ccccc1)[OH+]C(=O)CCCO, 845.9